Bond lengths and angles, calculated (gas phase, atoms numbered as in the SMILES, hydrogens last)

C(/C=C\c1ccccc1)=C/C=C/c1cccs1

bond: length (Å)
C1-C2: 1.447
C2=C3: 1.349
C3-C4: 1.468
C4:C5: 1.400
C5:C6: 1.388
C6:C7: 1.391
C7:C8: 1.391
C8:C9: 1.390
C1=C10: 1.355
C10-C11: 1.442
C11=C12: 1.349
C12-C13: 1.446
C13:C14: 1.375
C14:C15: 1.419
C15:C16: 1.366
C16:S17: 1.713
C9:C4: 1.399
S17:C13: 1.727

angle: value (degrees)
C2-C1-C10: 125.1
C1-C2-C3: 126.4
C2-C3-C4: 127.8
C3-C4-C5: 118.9
C3-C4-C9: 122.8
C5-C4-C9: 118.3
C4-C5-C6: 121.0
C5-C6-C7: 120.0
C6-C7-C8: 119.6
C7-C8-C9: 120.3
C8-C9-C4: 120.7
C1-C10-C11: 126.1
C10-C11-C12: 122.8
C11-C12-C13: 125.7

C(/C=C\c1cccs1)=C/C=C/c1ccccc1

bond: length (Å)
C1-C2: 1.443
C2=C3: 1.352
C3-C4: 1.449
C4:C5: 1.378
C5:C6: 1.416
C6:C7: 1.366
C7:S8: 1.711
C1=C9: 1.355
C9-C10: 1.443
C10=C11: 1.348
C11-C12: 1.461
C12:C13: 1.401
C13:C14: 1.386
C14:C15: 1.393
C15:C16: 1.389
C16:C17: 1.390
S8:C4: 1.728
C17:C12: 1.399

angle: value (degrees)
C2-C1-C9: 125.2
C1-C2-C3: 127.3
C2-C3-C4: 130.6
C3-C4-C5: 124.1
C3-C4-S8: 126.1
C5-C4-S8: 109.9
C4-C5-C6: 113.7
C5-C6-C7: 112.2
C6-C7-S8: 111.8
C7-S8-C4: 92.5
C1-C9-C10: 126.4
C9-C10-C11: 122.2
C10-C11-C12: 126.8
C11-C12-C13: 123.1

C(/C=C\c1ccco1)=C/C=C/c1cccs1

bond: length (Å)
C1-C2: 1.443
C2=C3: 1.353
C3-C4: 1.439
C4:C5: 1.367
C5:C6: 1.426
C6:C7: 1.355
C7:O8: 1.359
C1=C9: 1.356
C9-C10: 1.441
C10=C11: 1.349
C11-C12: 1.445
C12:C13: 1.375
C13:C14: 1.419
C14:C15: 1.366
C15:S16: 1.713
O8:C4: 1.366
S16:C12: 1.727

angle: value (degrees)
C2-C1-C9: 124.9
C1-C2-C3: 127.2
C2-C3-C4: 130.0
C3-C4-C5: 129.6
C3-C4-O8: 120.9
C5-C4-O8: 109.4
C4-C5-C6: 106.8
C5-C6-C7: 105.9
C6-C7-O8: 110.8
C7-O8-C4: 107.1
C1-C9-C10: 126.9
C9-C10-C11: 122.2
C10-C11-C12: 126.2
C11-C12-C13: 126.4

C(=C/C=C/c1cccs1)/C=C/c1ccco1

bond: length (Å)
C1=C2: 1.355
C2-C3: 1.441
C3=C4: 1.349
C4-C5: 1.449
C5:C6: 1.377
C6:C7: 1.416
C7:C8: 1.369
C8:S9: 1.708
C1-C10: 1.441
C10=C11: 1.349
C11-C12: 1.437
C12:C13: 1.365
C13:C14: 1.428
C14:C15: 1.356
C15:O16: 1.359
S9:C5: 1.724
O16:C12: 1.365

angle: value (degrees)
C2-C1-C10: 126.2
C1-C2-C3: 126.3
C2-C3-C4: 122.2
C3-C4-C5: 125.2
C4-C5-C6: 130.3
C4-C5-S9: 119.4
C6-C5-S9: 110.3
C5-C6-C7: 113.0
C6-C7-C8: 112.6
C7-C8-S9: 111.4
C8-S9-C5: 92.6
C1-C10-C11: 122.4
C10-C11-C12: 124.9
C11-C12-C13: 131.7

C=C(C)/C=C/C=C\C=C/B(O)O

bond: length (Å)
C1=C2: 1.343
C2-C3: 1.500
C2-C4: 1.455
C4=C5: 1.349
C5-C6: 1.444
C6=C7: 1.354
C7-C8: 1.447
C8=C9: 1.353
C9-B10: 1.557
B10-O11: 1.364
B10-O12: 1.371

angle: value (degrees)
C1-C2-C3: 121.4
C1-C2-C4: 119.8
C3-C2-C4: 118.8
C2-C4-C5: 125.1
C4-C5-C6: 122.3
C5-C6-C7: 126.9
C6-C7-C8: 124.7
C7-C8-C9: 125.8
C8-C9-B10: 128.5
C9-B10-O11: 122.2
C9-B10-O12: 121.2
O11-B10-O12: 116.6

C=C(C)/C=C/C=C/C=C/Br

bond: length (Å)
C1=C2: 1.343
C2-C3: 1.500
C2-C4: 1.455
C4=C5: 1.349
C5-C6: 1.442
C6=C7: 1.349
C7-C8: 1.445
C8=C9: 1.337
C9-Br10: 1.878

angle: value (degrees)
C1-C2-C3: 121.5
C1-C2-C4: 119.7
C3-C2-C4: 118.8
C2-C4-C5: 125.2
C4-C5-C6: 123.1
C5-C6-C7: 123.8
C6-C7-C8: 123.2
C7-C8-C9: 122.3
C8-C9-Br10: 122.6